# Proton affinities, calculated (isolated molecules, 298.15 K, machine-learned potential, ±0.4 kcal/mol)

## C#CC(CN)CO

| ion formed | atom | proton affinity (kcal/mol) |
| --- | --- | --- |
| C#CC(C[NH3+])CO | N | 227.0 |

## ClC1CCCCNC1

| ion formed | atom | proton affinity (kcal/mol) |
| --- | --- | --- |
| ClC1CCCC[NH2+]C1 | N | 226.7 |

## O=S(=O)(O)CC1CO1

| ion formed | atom | proton affinity (kcal/mol) |
| --- | --- | --- |
| O=S(=O)(O)CC1C[OH+]1 | O | 190.0 |
| O=S(O)(=[OH+])CC1CO1 | O | 188.0 |

## NC(=S)CF

| ion formed | atom | proton affinity (kcal/mol) |
| --- | --- | --- |
| NC(=[SH+])CF | S | 203.5 |

## O=[N+]([O-])CPCl

| ion formed | atom | proton affinity (kcal/mol) |
| --- | --- | --- |
| O=[N+]([O-])C[PH2+]Cl | P | 187.2 |

## O=CCOCCO

| ion formed | atom | proton affinity (kcal/mol) |
| --- | --- | --- |
| O=CCOCC[OH2+] | O | 207.5 |
| O=CC[OH+]CCO | O | 198.8 |